A distorted molecule: calculated positions (Å), relaxed positions (Å), forces (eV/Å, ±0.009) and work on the way back, half of force times distance (eV); atoms in the order of the SMILES, hydrogens last

**O=C(/C=C\[C@H](O)[C@@H]1CO1)[N+](=O)[O-]**

O1: at (0.557, 0.477, -1.934); relaxed (0.557, 0.477, -1.934); force (0.025, 0.017, 0.011); work (0.000)
C2: at (1.345, 1.021, -1.229); relaxed (1.345, 1.021, -1.229); force (-0.065, -0.038, -0.007); work (0.000)
C3: at (1.393, 1.110, 0.226); relaxed (1.393, 1.110, 0.226); force (0.046, 0.038, 0.199); work (0.000)
C4: at (0.358, 0.708, 0.981); relaxed (0.358, 0.708, 0.981); force (0.367, 0.326, 3.682); work (0.000)
C5: at (-0.958, 0.146, 0.513); relaxed (-0.958, 0.146, 0.513); force (-0.059, 0.013, 0.274); work (0.000)
O6: at (-1.951, 0.378, 1.484); relaxed (-1.951, 0.378, 1.484); force (-0.052, 0.004, -0.071); work (0.000)
C7: at (-0.820, -1.339, 0.231); relaxed (-0.820, -1.339, 0.231); force (0.010, -0.033, 0.027); work (0.000)
C8: at (-1.979, -2.218, 0.309); relaxed (-1.979, -2.218, 0.309); force (0.012, 0.009, -0.004); work (0.000)
O9: at (-1.024, -2.157, 1.387); relaxed (-1.024, -2.157, 1.387); force (-0.003, 0.004, -0.013); work (0.000)
N10: at (2.523, 1.760, -1.944); relaxed (2.523, 1.760, -1.944); force (0.022, 0.019, 0.032); work (0.000)
O11: at (3.290, 2.398, -1.237); relaxed (3.290, 2.398, -1.237); force (-0.017, -0.017, -0.013); work (0.000)
O12: at (2.575, 1.641, -3.148); relaxed (2.575, 1.641, -3.148); force (-0.010, -0.003, -0.002); work (0.000)
H13: at (2.280, 1.529, 0.668); relaxed (2.280, 1.529, 0.668); force (0.010, 0.002, -0.011); work (0.000)
H14: at (0.469, 0.818, 2.272); relaxed (0.450, 0.800, 2.057); force (-0.356, -0.358, -4.109); work (0.448)
H15: at (-1.273, 0.645, -0.403); relaxed (-1.273, 0.645, -0.403); force (0.037, 0.028, 0.012); work (0.000)
H16: at (-1.868, -0.334, 2.130); relaxed (-1.868, -0.334, 2.130); force (0.022, -0.009, 0.005); work (0.000)
H17: at (0.019, -1.626, -0.389); relaxed (0.019, -1.626, -0.389); force (0.009, -0.010, -0.005); work (0.000)
H18: at (-2.946, -1.794, 0.540); relaxed (-2.946, -1.794, 0.540); force (-0.005, 0.006, 0.003); work (0.000)
H19: at (-1.971, -3.149, -0.240); relaxed (-1.971, -3.149, -0.240); force (0.005, -0.001, -0.008); work (0.000)

Sum of the work: 0.448 eV. Energy above the relaxed shape: 0.548 eV